**Calculated heats of reaction (isolated molecules, 298.15 K, ±2 kJ/mol)**

| reaction | type | ΔH (kJ/mol) |
| --- | --- | --- |
| ClC1CCNC1 + ClCl = ClC1CCNC1Cl + Cl | chlorination of a saturated carbon | -150.6 |
| ClC1CCNC1 = C1=CNCC1 + Cl | loss of hydrogen chloride | 42.6 |
| ClC1CCNC1 + ClCl = ClC1CNCC1Cl + Cl | chlorination of a saturated carbon | -129.8 |
| ClC1CCNC1 + O = OC1CCNC1 + Cl | exchange of chlorine for hydroxyl | 14.7 |
| ClC1CCNC1 = C1=CCNC1 + Cl | loss of hydrogen chloride | 61.1 |